Reaction enthalpies from bond strengths (computed, isolated molecules, 298.15 K, bond dissociation enthalpies in kcal/mol, from a machine-learned potential, ±0.5 kcal/mol)

C#CC(C)CCOC + ammonia (N) -> C#CC(C)CCN + methanol (CO); broken C-O in C#CC(C)CCOC 86.5, N-H in ammonia (N) 107.2; formed C-N in C#CC(C)CCN 85.7, O-H in methanol (CO) 104.7; ΔH 193.7 - 190.4 = 3.3 kcal/mol